Geometry and vibrations of N#Cc1nc(C(F)(F)F)sc1OCC(=O)O, C7H3F3N2O3S, calculated (isolated molecules, Å, at the energy minimum)

Harmonic vibrations (cm^-1): 10, 24, 63, 80, 98, 118, 124, 161, 225, 254, 277, 285, 348, 386, 402, 479, 482, 491, 516, 532, 536, 564, 637, 648, 665, 680, 699, 734, 775, 879, 980, 1051, 1065, 1089, 1172, 1211, 1223, 1242, 1296, 1324, 1343, 1387, 1441, 1483, 1550, 1567, 1844, 2283, 3088, 3152, 3772
Zero-point energy: 66.8 kcal/mol
Entropy at 298.15 K (vibrations below 60 cm^-1 counted as 60): 510.1 J/(mol K)
Rotational constants (GHz): 1.150, 0.256, 0.233

19
N#Cc1nc(C(F)(F)F)sc1OCC(=O)O
N 2.1305 -0.5074 1.9301
C 1.2267 -0.0600 1.3603
C 0.1071 0.4546 0.6433
N -0.1854 1.7958 0.7431
C -1.2088 2.0871 0.0141
C -1.7692 3.4803 -0.0643
F -0.8473 4.3552 -0.4449
F -2.7699 3.5169 -0.9518
F -2.2511 3.8780 1.1094
S -1.9236 0.7844 -0.8637
C -0.7337 -0.2575 -0.1849
O -0.8191 -1.5426 -0.5370
C 0.1617 -2.4501 -0.0657
C 1.4940 -2.2325 -0.7497
O 1.7247 -1.3643 -1.5417
O 2.3691 -3.1564 -0.3384
H -0.2109 -3.4390 -0.3174
H 0.2886 -2.3874 1.0141
H 3.2168 -2.9552 -0.7550